**Calculated enthalpies of homolysis (gas phase, 298.15 K, ±0.6 kcal/mol)**

**O=C(CCO)NC[N+](=O)[O-]**

bond	radicals formed	enthalpy of homolysis (kcal/mol)
N-H	O=C(CCO)[N]C[N+](=O)[O-] + hydrogen atom ([H])	112.0
O-H	[O]CCC(=O)NC[N+](=O)[O-] + hydrogen atom ([H])	106.3
C-N	[NH]C(=O)CCO + [CH2][N+](=O)[O-]	98.1
C-N	O=[C]CCO + [NH]C[N+](=O)[O-]	97.7
C-H	O=C([CH]CO)NC[N+](=O)[O-] + hydrogen atom ([H])	97.0
C-O	[CH2]CC(=O)NC[N+](=O)[O-] + hydroxyl radical ([OH])	96.9
C-H	O=C(C[CH]O)NC[N+](=O)[O-] + hydrogen atom ([H])	95.1
C-C	O=[C]NC[N+](=O)[O-] + [CH2]CO	93.6
C-H	O=C(CCO)N[CH][N+](=O)[O-] + hydrogen atom ([H])	88.5
C-C	[CH2]C(=O)NC[N+](=O)[O-] + [CH2]O	86.0
C-N	[CH2]NC(=O)CCO + O=[N+][O-]	55.6

**COc1ccc(C(=O)O)cc1**

bond	radicals formed	enthalpy of homolysis (kcal/mol)
C-H	COc1c[c]c(C(=O)O)cc1 + hydrogen atom ([H])	113.6
C-H	COc1[c]cc(C(=O)O)cc1 + hydrogen atom ([H])	112.9
C-O	COc1ccc([C]=O)cc1 + hydroxyl radical ([OH])	109.3
O-H	COc1ccc(C([O])=O)cc1 + hydrogen atom ([H])	109.2
C-C	COc1cc[c]cc1 + O=[C]O	109.0
C-O	methoxy radical (C[O]) + O=C(O)c1cc[c]cc1	103.0
C-H	[CH2]Oc1ccc(C(=O)O)cc1 + hydrogen atom ([H])	98.2
C-O	methyl radical ([CH3]) + [O]c1ccc(C(=O)O)cc1	67.0

**O=CCCc1ccco1**

bond	radicals formed	enthalpy of homolysis (kcal/mol)
C-H	O=CCCc1[c]cco1 + hydrogen atom ([H])	120.0
C-H	O=CCCc1c[c]co1 + hydrogen atom ([H])	119.8
C-H	O=CCCc1cc[c]o1 + hydrogen atom ([H])	119.8
C-C	[CH2]CC=O + [c]1ccco1	112.1
C-H	O=C[CH]Cc1ccco1 + hydrogen atom ([H])	91.6
C-H	O=[C]CCc1ccco1 + hydrogen atom ([H])	89.4
C-H	O=CC[CH]c1ccco1 + hydrogen atom ([H])	85.0
C-C	formyl radical ([CH]=O) + [CH2]Cc1ccco1	84.7
C-C	[CH2]C=O + [CH2]c1ccco1	68.0

**C#Cc1ccc2nc(OC(C)=O)[nH]c2c1**

bond	radicals formed	enthalpy of homolysis (kcal/mol)
C-C	[C]#C + CC(=O)Oc1nc2cc[c]cc2[nH]1	140.4
C-H	[C]#Cc1ccc2nc(OC(C)=O)[nH]c2c1 + hydrogen atom ([H])	128.6
C-H	C#Cc1[c]c2[nH]c(OC(C)=O)nc2cc1 + hydrogen atom ([H])	115.0
C-H	C#Cc1c[c]c2nc(OC(C)=O)[nH]c2c1 + hydrogen atom ([H])	114.9
C-H	C#Cc1[c]cc2nc(OC(C)=O)[nH]c2c1 + hydrogen atom ([H])	114.3
C-O	C#Cc1ccc2n[c][nH]c2c1 + CC([O])=O	106.5
N-H	C#Cc1ccc2c(c1)[N]C(OC(C)=O)=N2 + hydrogen atom ([H])	98.2
C-H	C#Cc1ccc2nc(OC([CH2])=O)[nH]c2c1 + hydrogen atom ([H])	98.1
C-C	C#Cc1ccc2nc(O[C]=O)[nH]c2c1 + methyl radical ([CH3])	96.3
C-O	C#Cc1ccc2nc([O])[nH]c2c1 + acetyl radical (C[C]=O)	66.3

**ClCCOCOCc1cccs1**

bond	radicals formed	enthalpy of homolysis (kcal/mol)
C-H	ClCCOCOCc1cc[c]s1 + hydrogen atom ([H])	117.4
C-H	ClCCOCOCc1[c]ccs1 + hydrogen atom ([H])	116.0
C-H	ClCCOCOCc1c[c]cs1 + hydrogen atom ([H])	115.5
C-C	[CH2]OCOCCCl + [c]1cccs1	106.2
C-H	Cl[CH]COCOCc1cccs1 + hydrogen atom ([H])	98.7
C-H	ClCCO[CH]OCc1cccs1 + hydrogen atom ([H])	98.5
C-H	ClC[CH]OCOCc1cccs1 + hydrogen atom ([H])	92.9
C-O	[CH2]OCCCl + [O]Cc1cccs1	91.3
C-O	[O]CCCl + [CH2]OCc1cccs1	90.1
C-H	ClCCOCO[CH]c1cccs1 + hydrogen atom ([H])	86.9
C-C	[CH2]Cl + [CH2]OCOCc1cccs1	86.3
C-Cl	chlorine atom ([Cl]) + [CH2]COCOCc1cccs1	85.1
C-O	[CH2]CCl + [O]COCc1cccs1	84.7
C-O	[O]COCCCl + [CH2]c1cccs1	71.0

**CC(=O)C(c1ccccc1)P(C)C**

bond	radicals formed	enthalpy of homolysis (kcal/mol)
C-H	CC(=O)C(c1cc[c]cc1)P(C)C + hydrogen atom ([H])	112.9
C-H	CC(=O)C(c1c[c]ccc1)P(C)C + hydrogen atom ([H])	112.5
C-H	CC(=O)C(c1[c]cccc1)P(C)C + hydrogen atom ([H])	112.2
C-H	[CH2]P(C)C(C(C)=O)c1ccccc1 + hydrogen atom ([H])	97.6
C-H	[CH2]C(=O)C(c1ccccc1)P(C)C + hydrogen atom ([H])	96.2
C-C	CC(=O)[CH]P(C)C + phenyl radical ([c]1ccccc1)	90.7
C-H	CC(=O)[C](c1ccccc1)P(C)C + hydrogen atom ([H])	86.7
C-C	methyl radical ([CH3]) + CP(C)C([C]=O)c1ccccc1	84.4
C-P	C[P]C(C(C)=O)c1ccccc1 + methyl radical ([CH3])	74.3
C-C	acetyl radical (C[C]=O) + CP(C)[CH]c1ccccc1	69.9
C-P	CC(=O)[CH]c1ccccc1 + C[P]C	57.2

**CSc1cc(S(C)(=O)=O)ccc1N**

bond	radicals formed	enthalpy of homolysis (kcal/mol)
C-H	CSc1[c]c(S(C)(=O)=O)ccc1N + hydrogen atom ([H])	114.7
C-H	CSc1cc(S(C)(=O)=O)[c]cc1N + hydrogen atom ([H])	114.5
C-H	CSc1cc(S(C)(=O)=O)c[c]c1N + hydrogen atom ([H])	113.4
C-N	CSc1[c]ccc(S(C)(=O)=O)c1 + amino radical ([NH2])	107.7
C-H	[CH2]S(=O)(=O)c1ccc(N)c(SC)c1 + hydrogen atom ([H])	103.9
C-H	[CH2]Sc1cc(S(C)(=O)=O)ccc1N + hydrogen atom ([H])	95.4
N-H	CSc1cc(S(C)(=O)=O)ccc1[NH] + hydrogen atom ([H])	95.2
C-S	C[S] + CS(=O)(=O)c1c[c]c(N)cc1	89.2
C-S	CSc1c[c]ccc1N + C[S](=O)=O	85.4
C-S	CSc1cc([S](=O)=O)ccc1N + methyl radical ([CH3])	71.6
C-S	methyl radical ([CH3]) + CS(=O)(=O)c1ccc(N)c([S])c1	64.4

**CCC(NC(=O)c1ccccc1)S(C)(=O)=O**

bond	radicals formed	enthalpy of homolysis (kcal/mol)
C-H	CCC(NC(=O)c1c[c]ccc1)S(C)(=O)=O + hydrogen atom ([H])	113.0
C-H	CCC(NC(=O)c1cc[c]cc1)S(C)(=O)=O + hydrogen atom ([H])	113.0
C-H	CCC(NC(=O)c1[c]cccc1)S(C)(=O)=O + hydrogen atom ([H])	112.4
N-H	CCC([N]C(=O)c1ccccc1)S(C)(=O)=O + hydrogen atom ([H])	108.0
C-H	[CH2]S(=O)(=O)C(CC)NC(=O)c1ccccc1 + hydrogen atom ([H])	104.3
C-C	CCC(N[C]=O)S(C)(=O)=O + phenyl radical ([c]1ccccc1)	103.0
C-H	[CH2]CC(NC(=O)c1ccccc1)S(C)(=O)=O + hydrogen atom ([H])	102.2
C-H	C[CH]C(NC(=O)c1ccccc1)S(C)(=O)=O + hydrogen atom ([H])	99.1
C-N	CCC([NH])S(C)(=O)=O + O=[C]c1ccccc1	97.8
C-N	CC[CH]S(C)(=O)=O + [NH]C(=O)c1ccccc1	97.5
C-H	CC[C](NC(=O)c1ccccc1)S(C)(=O)=O + hydrogen atom ([H])	92.9
C-C	methyl radical ([CH3]) + [CH2]C(NC(=O)c1ccccc1)S(C)(=O)=O	91.0
C-C	ethyl radical ([CH2]C) + CS(=O)(=O)[CH]NC(=O)c1ccccc1	83.8
C-S	CCC(NC(=O)c1ccccc1)[S](=O)=O + methyl radical ([CH3])	71.9
C-S	CC[CH]NC(=O)c1ccccc1 + C[S](=O)=O	67.4